Conformers, computed (isolated molecules, atoms numbered as in the SMILES, hydrogens last, ±0.4 kJ/mol)

FC(F)(F)[C@@H]1OCC[C@@H]2[C@H]1CCCCC[C@H]2/C=N/C1CCCCC1:

conformer: shape | ΔE (kJ/mol)
- 1: F1-C2-C5-O6 -54°; C15-C16-C17-N18 121°; C17-N18-C19-C20 -128° | 0.0
- 2: F1-C2-C5-O6 -173°; C15-C16-C17-N18 -127°; C17-N18-C19-C20 -125° | 6.3
- 3: F1-C2-C5-O6 68°; C15-C16-C17-N18 -123°; C17-N18-C19-C20 123° | 6.5
- 4: F1-C2-C5-O6 -167°; C15-C16-C17-N18 -123°; C17-N18-C19-C20 123° | 7.1
- 5: F1-C2-C5-O6 66°; C15-C16-C17-N18 115°; C17-N18-C19-C20 123° | 7.3

FC(F)(F)[C@@H]1OCC[C@H]2[C@@H]1CCCCC[C@H]2/C=N/C1CCCCC1:

- 1: F1-C2-C5-O6 169°; C15-C16-C17-N18 18°; C17-N18-C19-C20 -113°; C2 on C5 equatorial; C16 on C9 equatorial; C11 on C10 axial; N18 on C19 axial | 0.0
- 2: F1-C2-C5-O6 48°; C15-C16-C17-N18 5°; C17-N18-C19-C20 -124°; C2 on C5 equatorial; C16 on C9 equatorial; C11 on C10 axial; N18 on C19 axial | 0.4
- 3: F1-C2-C5-O6 -66°; C15-C16-C17-N18 -140°; C17-N18-C19-C20 -123°; C2 on C5 equatorial; C16 on C9 equatorial; C11 on C10 axial; N18 on C19 axial | 8.9
- 4: F1-C2-C5-O6 -68°; C15-C16-C17-N18 6°; C17-N18-C19-C20 163°; C2 on C5 equatorial; C16 on C9 equatorial; C11 on C10 axial; N18 on C19 axial | 19.4
- 5: F1-C2-C5-O6 175°; C15-C16-C17-N18 131°; C17-N18-C19-C20 118° | 23.3

FC(F)(F)[C@@H]1OCC[C@H]2[C@@H]1CCCCC[C@H]2/C=N\C1CCCCC1:

- 1: F1-C2-C5-O6 55°; C15-C16-C17-N18 -92°; C17-N18-C19-C20 -96°; C2 on C5 equatorial; C16 on C9 equatorial; C11 on C10 axial; N18 on C19 equatorial | 0.0
- 2: F1-C2-C5-O6 52°; C15-C16-C17-N18 -152°; C17-N18-C19-C20 112°; C2 on C5 equatorial; C16 on C9 equatorial; C11 on C10 axial; N18 on C19 axial | 5.0
- 3: F1-C2-C5-O6 51°; C15-C16-C17-N18 -140°; C17-N18-C19-C20 90°; C2 on C5 equatorial; C16 on C9 equatorial; C11 on C10 axial; N18 on C19 axial | 5.5
- 4: F1-C2-C5-O6 171°; C15-C16-C17-N18 -73°; C17-N18-C19-C20 120°; C2 on C5 equatorial; C16 on C9 equatorial; C11 on C10 axial; N18 on C19 axial | 6.9
- 5: F1-C2-C5-O6 50°; C15-C16-C17-N18 39°; C17-N18-C19-C20 128°; C2 on C5 equatorial; C16 on C9 equatorial; C11 on C10 axial; N18 on C19 axial | 17.6

N#C[C@@H](CBr)c1ccccc1:

- 1: C2-C3-C4-Br5 -64°; C2-C3-C6-C7 152° | 0.0
- 2: C2-C3-C4-Br5 -172°; C2-C3-C6-C7 137° | 0.4

19
N#C[C@@H](CBr)c1ccccc1 conformer 1, 0.0 kJ/mol
N -3.07 1.00 1.48
C -2.41 0.43 0.72
C -1.54 -0.26 -0.23
C -1.66 0.37 -1.62
Br -3.44 0.14 -2.36
C -0.08 -0.21 0.20
C 0.77 -1.24 -0.20
C 2.12 -1.19 0.11
C 2.63 -0.11 0.82
C 1.79 0.92 1.22
C 0.43 0.87 0.91
H -1.86 -1.30 -0.29
H -0.98 -0.12 -2.31
H -1.46 1.43 -1.59
H 0.37 -2.08 -0.75
H 2.77 -2.00 -0.19
H 3.68 -0.08 1.07
H 2.18 1.76 1.78
H -0.23 1.67 1.23

19
N#C[C@@H](CBr)c1ccccc1 conformer 2, 0.4 kJ/mol
N 2.59 1.85 1.66
C 2.02 0.90 1.31
C 1.28 -0.30 0.92
C 0.65 -0.89 2.19
Br -0.14 -2.62 1.84
C 0.26 0.01 -0.15
C 0.10 -0.85 -1.24
C -0.87 -0.60 -2.20
C -1.70 0.51 -2.07
C -1.54 1.38 -0.99
C -0.56 1.13 -0.04
H 2.00 -1.02 0.53
H -0.15 -0.24 2.55
H 1.39 -1.04 2.97
H 0.74 -1.72 -1.33
H -0.99 -1.27 -3.03
H -2.46 0.71 -2.82
H -2.17 2.25 -0.90
H -0.43 1.81 0.79